**Computed conformers of O=C1C[C@H](Cl)CN1Cc1ccccc1 (isolated molecules, atoms numbered as in the SMILES, hydrogens last, machine-learned potential, ±0.1 kcal/mol)**

{"conformer": "1", "shape": "C6-N7-C8-C9 66°; N7-C8-C9-C10 -108°", "energy_above_the_lowest_kcal_per_mol": 0.00}
{"conformer": "2", "shape": "C6-N7-C8-C9 -63°; N7-C8-C9-C10 -51°", "energy_above_the_lowest_kcal_per_mol": 0.08}
{"conformer": "3", "shape": "C6-N7-C8-C9 -66°; N7-C8-C9-C10 -75°", "energy_above_the_lowest_kcal_per_mol": 0.20}
{"conformer": "4", "shape": "C6-N7-C8-C9 67°; N7-C8-C9-C10 -120°", "energy_above_the_lowest_kcal_per_mol": 0.45}
{"conformer": "5", "shape": "C6-N7-C8-C9 67°; N7-C8-C9-C10 -115°", "energy_above_the_lowest_kcal_per_mol": 0.46}